Relaxed molecules: calculated positions (Å); atoms in the order of the SMILES, hydrogens last

# C=C(C)[C@H](O)/C=C\Oc1ccccc1

Bonds of each atom but hydrogen, with their lengths:
C1: C2 1.334, H15 1.080, H16 1.081
C2: C1 1.334, C3 1.498, C4 1.515
C3: C2 1.498, H17 1.090, H18 1.091, H19 1.088
C4: C2 1.515, O5 1.419, C6 1.498, H20 1.096
O5: C4 1.419, H21 0.960
C6: C4 1.498, C7 1.330, H22 1.080
C7: C6 1.330, O8 1.372, H23 1.083
O8: C7 1.372, C9 1.374
C9: O8 1.374, C10 1.390, C14 1.391
C10: C9 1.390, C11 1.393, H24 1.080
C11: C10 1.393, C12 1.389, H25 1.081
C12: C11 1.389, C13 1.393, H26 1.080
C13: C12 1.393, C14 1.387, H27 1.080
C14: C9 1.391, C13 1.387, H28 1.080

Angles: C1–C2–C3 123°, C1–C2–C4 122°, C3–C2–C4 115°, C2–C4–O5 113°, C2–C4–C6 111°, O5–C4–C6 106°, C4–C6–C7 125°, C6–C7–O8 121°, C7–O8–C9 117°, O8–C9–C10 123°, O8–C9–C14 116°, C10–C9–C14 121°, C9–C10–C11 119°, C10–C11–C12 121°, C11–C12–C13 120°, C12–C13–C14 120°, C9–C14–C13 119°

C4 [C@H]: H20, O5, C6 anticlockwise seen from C2
C6=C7 Z: C4 and O8 on the same side

atom x y z
C1 4.254 0.965 -0.599
C2 2.994 0.841 -0.180
C3 2.260 1.932 0.538
C4 2.197 -0.427 -0.406
O5 2.990 -1.518 -0.846
C6 1.155 -0.217 -1.461
C7 -0.129 0.028 -1.218
O8 -0.597 0.188 0.062
C9 -1.874 -0.252 0.313
C10 -2.459 -1.295 -0.396
C11 -3.749 -1.700 -0.062
C12 -4.440 -1.080 0.971
C13 -3.834 -0.045 1.680
C14 -2.553 0.375 1.352
H15 4.752 0.171 -1.136
H16 4.806 1.878 -0.422
H17 1.372 2.231 -0.019
H18 1.918 1.590 1.516
H19 2.897 2.803 0.676
H20 1.693 -0.678 0.534
H21 3.705 -1.626 -0.215
H22 1.491 -0.250 -2.487
H23 -0.864 0.173 -2.000
H24 -1.910 -1.797 -1.179
H25 -4.206 -2.512 -0.610
H26 -5.439 -1.402 1.226
H27 -4.364 0.441 2.486
H28 -2.068 1.180 1.885

# C[S@](=O)C1=C[C@@H]([SiH3])C1

Bonds of each atom but hydrogen, with their lengths:
C1: S2 1.799, H9 1.087, H10 1.088, H11 1.089
S2: C1 1.799, O3 1.480, C4 1.760
O3: S2 1.480
C4: S2 1.760, C5 1.341, C8 1.514
C5: C4 1.341, C6 1.517, H12 1.080
C6: C5 1.517, Si7 1.874, C8 1.574, H13 1.092
Si7: C6 1.874, H14 1.476, H15 1.476, H16 1.477
C8: C4 1.514, C6 1.574, H17 1.089, H18 1.091

Angles: C1–S2–O3 107°, C1–S2–C4 96°, O3–S2–C4 106°, S2–C4–C5 130°, S2–C4–C8 135°, C5–C4–C8 95°, C4–C5–C6 94°, C5–C6–Si7 115°, C5–C6–C8 86°, Si7–C6–C8 114°, C4–C8–C6 85°

C6 [C@@H]: H13, Si7, C8 clockwise seen from C5

atom x y z
C1 -0.243 -1.914 2.412
S2 -1.496 -1.259 1.300
O3 -2.028 -2.393 0.512
C4 -0.372 -0.404 0.249
C5 -0.185 -0.517 -1.074
C6 0.783 0.650 -1.135
Si7 0.176 2.142 -2.092
C8 0.580 0.760 0.422
H9 -0.762 -2.498 3.168
H10 0.436 -2.542 1.839
H11 0.283 -1.082 2.878
H12 -0.602 -1.179 -1.818
H13 1.801 0.380 -1.424
H14 0.053 1.826 -3.529
H15 -1.146 2.523 -1.558
H16 1.115 3.270 -1.925
H17 1.477 0.546 1.002
H18 0.132 1.690 0.774

# Fc1ccc([C@H]2C[C@H]2/C=C/S)cc1

Bonds of each atom but hydrogen, with their lengths:
F1: C2 1.344
C2: F1 1.344, C3 1.384, C13 1.381
C3: C2 1.384, C4 1.389, H14 1.080
C4: C3 1.389, C5 1.397, H15 1.082
C5: C4 1.397, C6 1.491, C12 1.393
C6: C5 1.491, C7 1.498, C8 1.518, H16 1.083
C7: C6 1.498, C8 1.511, H17 1.081, H18 1.079
C8: C6 1.518, C7 1.511, C9 1.474, H19 1.081
C9: C8 1.474, C10 1.335, H20 1.084
C10: C9 1.335, S11 1.753, H21 1.083
S11: C10 1.753, H22 1.338
C12: C5 1.393, C13 1.392, H23 1.081
C13: C2 1.381, C12 1.392, H24 1.080

Angles: F1–C2–C3 119°, F1–C2–C13 119°, C3–C2–C13 122°, C2–C3–C4 118°, C3–C4–C5 121°, C4–C5–C6 120°, C4–C5–C12 119°, C6–C5–C12 121°, C5–C6–C7 121°, C5–C6–C8 120°, C7–C6–C8 60°, C6–C7–C8 61°, C6–C8–C7 59°, C6–C8–C9 120°, C7–C8–C9 119°, C8–C9–C10 123°, C9–C10–S11 127°, C5–C12–C13 121°, C2–C13–C12 118°

C9=C10 E: C8 and S11 on opposite sides

atom x y z
F1 -3.371 1.543 2.556
C2 -2.526 0.806 1.815
C3 -1.267 0.529 2.318
C4 -0.399 -0.231 1.544
C5 -0.781 -0.708 0.288
C6 0.162 -1.542 -0.511
C7 0.328 -1.317 -1.983
C8 1.453 -0.948 -1.044
C9 1.763 0.474 -0.813
C10 2.999 0.918 -0.571
S11 3.488 2.576 -0.278
C12 -2.057 -0.406 -0.181
C13 -2.942 0.353 0.579
H14 -0.982 0.908 3.288
H15 0.595 -0.448 1.912
H16 0.249 -2.569 -0.179
H17 -0.216 -0.492 -2.421
H18 0.461 -2.172 -2.628
H19 2.308 -1.609 -1.036
H20 0.933 1.171 -0.840
H21 3.837 0.233 -0.537
H22 2.265 3.114 -0.351
H23 -2.365 -0.769 -1.151
H24 -3.935 0.590 0.227

# CN(/C=C/CC#N)Cc1ccccc1

Bonds of each atom but hydrogen, with their lengths:
C1: N2 1.445, H15 1.097, H16 1.089, H17 1.088
N2: C1 1.445, C3 1.378, C8 1.459
C3: N2 1.378, C4 1.342, H18 1.085
C4: C3 1.342, C5 1.505, H19 1.081
C5: C4 1.505, C6 1.462, H20 1.093, H21 1.092
C6: C5 1.462, N7 1.156
N7: C6 1.156
C8: N2 1.459, C9 1.510, H22 1.091, H23 1.091
C9: C8 1.510, C10 1.395, C14 1.393
C10: C9 1.395, C11 1.390, H24 1.082
C11: C10 1.390, C12 1.392, H25 1.080
C12: C11 1.392, C13 1.389, H26 1.081
C13: C12 1.389, C14 1.392, H27 1.081
C14: C9 1.393, C13 1.392, H28 1.083

Angles: C1–N2–C3 117°, C1–N2–C8 115°, C3–N2–C8 116°, N2–C3–C4 127°, C3–C4–C5 123°, C4–C5–C6 113°, C5–C6–N7 179°, N2–C8–C9 114°, C8–C9–C10 120°, C8–C9–C14 121°, C10–C9–C14 119°, C9–C10–C11 121°, C10–C11–C12 120°, C11–C12–C13 120°, C12–C13–C14 120°, C9–C14–C13 121°

C3=C4 E: N2 and C5 on opposite sides

atom x y z
C1 0.203 -1.796 1.359
N2 0.988 -1.275 0.263
C3 0.457 -1.399 -1.003
C4 -0.652 -2.071 -1.349
C5 -1.105 -2.242 -2.774
C6 -0.315 -1.462 -3.725
N7 0.324 -0.834 -4.456
C8 1.694 -0.029 0.542
C9 0.778 1.126 0.869
C10 0.074 1.779 -0.143
C11 -0.814 2.804 0.162
C12 -1.008 3.189 1.486
C13 -0.309 2.547 2.500
C14 0.579 1.521 2.190
H15 -0.762 -1.286 1.465
H16 0.021 -2.858 1.203
H17 0.763 -1.674 2.284
H18 1.050 -0.916 -1.772
H19 -1.278 -2.544 -0.606
H20 -1.060 -3.289 -3.084
H21 -2.146 -1.932 -2.883
H22 2.300 0.205 -0.334
H23 2.373 -0.206 1.377
H24 0.222 1.488 -1.175
H25 -1.350 3.304 -0.631
H26 -1.698 3.987 1.722
H27 -0.452 2.844 3.529
H28 1.125 1.025 2.983

# CC(=O)O/C=C\[C@H]1C[C@@H]1CCO

Bonds of each atom but hydrogen, with their lengths:
C1: C2 1.496, H13 1.089, H14 1.088, H15 1.083
C2: C1 1.496, O3 1.198, O4 1.369
O3: C2 1.198
O4: C2 1.369, C5 1.386
C5: O4 1.386, C6 1.331, H16 1.077
C6: C5 1.331, C7 1.478, H17 1.081
C7: C6 1.478, C8 1.503, C9 1.519, H18 1.082
C8: C7 1.503, C9 1.499, H19 1.080, H20 1.081
C9: C7 1.519, C8 1.499, C10 1.504, H21 1.083
C10: C9 1.504, C11 1.521, H22 1.095, H23 1.092
C11: C10 1.521, O12 1.417, H24 1.087, H25 1.096
O12: C11 1.417, H26 0.964

Angles: C1–C2–O3 127°, C1–C2–O4 110°, O3–C2–O4 123°, C2–O4–C5 118°, O4–C5–C6 118°, C5–C6–C7 123°, C6–C7–C8 120°, C6–C7–C9 120°, C8–C7–C9 59°, C7–C8–C9 61°, C7–C9–C8 60°, C7–C9–C10 120°, C8–C9–C10 121°, C9–C10–C11 113°, C10–C11–O12 113°

C5=C6 Z: O4 and C7 on the same side

atom x y z
C1 -1.119 3.158 -1.205
C2 -0.370 3.039 0.084
O3 -0.223 3.893 0.911
O4 0.162 1.783 0.203
C5 0.893 1.502 1.347
C6 1.446 0.297 1.459
C7 1.345 -0.741 0.412
C8 1.866 -2.128 0.664
C9 0.386 -1.905 0.590
C10 -0.409 -2.400 -0.587
C11 -1.676 -1.593 -0.826
O12 -1.420 -0.269 -1.262
H13 -0.405 3.147 -2.027
H14 -1.781 2.305 -1.338
H15 -1.672 4.089 -1.213
H16 0.945 2.297 2.071
H17 1.982 0.081 2.373
H18 1.429 -0.380 -0.605
H19 2.300 -2.323 1.633
H20 2.336 -2.646 -0.160
H21 -0.138 -1.918 1.538
H22 -0.690 -3.446 -0.424
H23 0.208 -2.368 -1.488
H24 -2.270 -2.053 -1.612
H25 -2.282 -1.586 0.087
H26 -0.844 0.164 -0.622

# OOC/C=C\Cl

Bonds of each atom but hydrogen, with their lengths:
O1: O2 1.449, H7 0.964
O2: O1 1.449, C3 1.423
C3: O2 1.423, C4 1.493, H8 1.089, H9 1.091
C4: C3 1.493, C5 1.329, H10 1.084
C5: C4 1.329, Cl6 1.726, H11 1.080
Cl6: C5 1.726

Angles: O1–O2–C3 106°, O2–C3–C4 112°, C3–C4–C5 126°, C4–C5–Cl6 124°

C4=C5 Z: C3 and Cl6 on the same side

atom x y z
O1 0.792 1.715 1.054
O2 0.051 1.844 -0.184
C3 0.163 0.592 -0.850
C4 -0.665 -0.459 -0.188
C5 -0.228 -1.611 0.310
Cl6 1.417 -2.130 0.257
H7 0.081 1.525 1.676
H8 1.210 0.301 -0.917
H9 -0.217 0.807 -1.850
H10 -1.725 -0.256 -0.091
H11 -0.882 -2.329 0.783

# CC(=O)OC[C@H](N=O)C(C)(C)C

Bonds of each atom but hydrogen, with their lengths:
C1: C2 1.498, H13 1.084, H14 1.088, H15 1.086
C2: C1 1.498, O3 1.204, O4 1.349
O3: C2 1.204
O4: C2 1.349, C5 1.433
C5: O4 1.433, C6 1.520, H16 1.086, H17 1.085
C6: C5 1.520, N7 1.489, C9 1.541, H18 1.092
N7: C6 1.489, O8 1.208
O8: N7 1.208
C9: C6 1.541, C10 1.527, C11 1.529, C12 1.528
C10: C9 1.527, H19 1.091, H20 1.089, H21 1.091
C11: C9 1.529, H22 1.090, H23 1.091, H24 1.089
C12: C9 1.528, H25 1.091, H26 1.092, H27 1.091

Angles: C1–C2–O3 126°, C1–C2–O4 111°, O3–C2–O4 123°, C2–O4–C5 115°, O4–C5–C6 110°, C5–C6–N7 105°, C5–C6–C9 114°, N7–C6–C9 109°, C6–N7–O8 113°, C6–C9–C10 109°, C6–C9–C11 112°, C6–C9–C12 108°, C10–C9–C11 110°, C10–C9–C12 109°, C11–C9–C12 109°

C6 [C@H]: H18, N7, C9 anticlockwise seen from C5

atom x y z
C1 -1.136 3.229 2.433
C2 -0.276 2.305 1.627
O3 0.508 2.633 0.774
O4 -0.488 1.021 1.984
C5 0.255 0.049 1.238
C6 -0.418 -0.221 -0.098
N7 -1.695 -0.909 0.240
O8 -2.672 -0.223 0.057
C9 0.404 -1.112 -1.050
C10 1.607 -0.314 -1.549
C11 0.878 -2.392 -0.362
C12 -0.475 -1.473 -2.247
H13 -0.990 4.247 2.090
H14 -0.871 3.148 3.485
H15 -2.178 2.939 2.330
H16 1.271 0.403 1.089
H17 0.253 -0.842 1.858
H18 -0.660 0.724 -0.589
H19 1.291 0.617 -2.021
H20 2.300 -0.066 -0.746
H21 2.153 -0.902 -2.288
H22 1.581 -2.180 0.444
H23 1.392 -3.025 -1.087
H24 0.041 -2.955 0.048
H25 0.107 -2.033 -2.980
H26 -1.323 -2.092 -1.948
H27 -0.862 -0.576 -2.733

# CC(=O)OC1=CCC[C@H]1P(C)C

Bonds of each atom but hydrogen, with their lengths:
C1: C2 1.497, H13 1.087, H14 1.084, H15 1.089
C2: C1 1.497, O3 1.200, O4 1.360
O3: C2 1.200
O4: C2 1.360, C5 1.387
C5: O4 1.387, C6 1.331, C9 1.501
C6: C5 1.331, C7 1.501, H16 1.080
C7: C6 1.501, C8 1.544, H17 1.089, H18 1.093
C8: C7 1.544, C9 1.548, H19 1.090, H20 1.089
C9: C5 1.501, C8 1.548, P10 1.862, H21 1.089
P10: C9 1.862, C11 1.841, C12 1.836
C11: P10 1.841, H22 1.090, H23 1.089, H24 1.091
C12: P10 1.836, H25 1.091, H26 1.091, H27 1.089

Angles: C1–C2–O3 126°, C1–C2–O4 110°, O3–C2–O4 124°, C2–O4–C5 117°, O4–C5–C6 122°, O4–C5–C9 123°, C6–C5–C9 114°, C5–C6–C7 110°, C6–C7–C8 103°, C7–C8–C9 106°, C5–C9–C8 101°, C5–C9–P10 117°, C8–C9–P10 111°, C9–P10–C11 102°, C9–P10–C12 102°, C11–P10–C12 99°

atom x y z
C1 0.676 0.025 3.533
C2 1.164 0.152 2.124
O3 2.044 0.873 1.743
O4 0.460 -0.674 1.305
C5 0.722 -0.595 -0.055
C6 1.005 -1.669 -0.788
C7 1.092 -1.305 -2.242
C8 1.107 0.239 -2.220
C9 0.521 0.661 -0.851
P10 -1.231 1.269 -1.021
C11 -1.698 1.557 0.736
C12 -2.145 -0.295 -1.317
H13 0.630 -1.022 3.820
H14 1.337 0.574 4.194
H15 -0.332 0.433 3.598
H16 1.116 -2.667 -0.391
H17 1.982 -1.711 -2.720
H18 0.230 -1.696 -2.789
H19 0.561 0.677 -3.055
H20 2.137 0.588 -2.281
H21 1.074 1.497 -0.425
H22 -1.671 0.645 1.332
H23 -2.707 1.967 0.763
H24 -1.026 2.297 1.173
H25 -3.214 -0.079 -1.279
H26 -1.911 -1.064 -0.579
H27 -1.921 -0.676 -2.312